A distorted molecule: computed positions (Å), displacements from the relaxed shape (Å), forces (eV/Å, ±0.009) and work on the way back, half of force times distance (eV); atoms in the order of the SMILES, hydrogens last

## N#Cc1ccc(/C=N\CN)cc1

21
positions, displacements, forces, work
N -4.42 0.50 2.74 0.07 0.07 0.03 -8.68 2.44 4.27 0.15
C -3.50 0.23 2.23 -0.06 -0.04 -0.03 6.98 -1.93 -2.49 0.13
C -2.22 -0.08 1.82 -0.09 -0.16 0.12 3.82 2.21 -1.65 0.45
C -0.95 0.58 2.30 0.06 0.02 -0.07 -10.61 0.74 6.34 0.53
C 0.16 0.35 1.74 -0.09 -0.01 -0.09 7.22 -0.60 0.32 0.34
C 0.48 -0.33 0.58 0.08 -0.04 -0.02 -6.19 -1.70 -1.37 0.20
C 1.81 -0.42 0.14 0.03 0.05 0.05 -9.87 -0.59 -13.97 0.51
N 2.05 -0.40 -1.17 -0.17 0.00 -0.06 3.86 -0.66 3.77 0.44
C 1.42 -0.10 -2.41 0.07 -0.05 -0.18 -6.84 1.02 9.12 1.09
N 2.04 0.78 -3.12 0.00 0.07 0.12 3.83 2.00 -5.33 0.25
C -0.77 -0.85 -0.07 -0.04 -0.07 -0.01 2.21 4.17 5.68 0.22
C -2.05 -0.58 0.58 -0.06 0.02 0.09 0.87 -3.77 -5.10 0.29
H -1.24 1.12 3.42 -0.11 0.05 0.10 1.79 -1.39 -3.32 0.30
H 1.00 0.50 2.40 -0.12 -0.22 0.04 0.42 0.89 -0.25 0.13
H 2.41 -0.38 0.77 -0.12 0.28 -0.09 10.35 0.36 9.15 0.98
H 0.75 -0.87 -2.55 -0.25 0.12 0.13 -0.40 -2.24 -2.69 0.26
H 0.41 0.48 -1.91 -0.07 -0.04 0.00 1.42 -0.41 -1.21 0.04
H 2.79 0.27 -3.62 -0.09 0.05 -0.10 -0.12 1.41 0.16 -0.03
H 2.36 1.65 -2.67 0.02 0.06 0.18 -0.28 -1.21 -0.23 0.06
H -0.69 -1.29 -0.96 -0.07 0.03 0.02 -0.12 -1.95 -3.45 0.06
H -2.80 -1.06 -0.18 0.06 -0.08 -0.16 0.34 1.19 2.25 0.22

Sum of the work: 6.62 eV. Energy above the relaxed shape: 6.91 eV